**Computed enthalpies of homolysis (gas phase, 298.15 K, ±0.5 kcal/mol)**

**NCc1cscc1C1CC1**

{"bond": "C-N", "radicals_formed": "amino radical ([NH2]) + [CH2]c1cscc1C1CC1", "enthalpy_of_homolysis_kcal_per_mol": 73.5}
{"bond": "C-H", "radicals_formed": "N[CH]c1cscc1C1CC1 + hydrogen atom ([H])", "enthalpy_of_homolysis_kcal_per_mol": 81.0}
{"bond": "C-H", "radicals_formed": "NCc1cscc1[C]1CC1 + hydrogen atom ([H])", "enthalpy_of_homolysis_kcal_per_mol": 97.4}
{"bond": "C-C", "radicals_formed": "[CH2]N + [c]1cscc1C1CC1", "enthalpy_of_homolysis_kcal_per_mol": 97.8}
{"bond": "N-H", "radicals_formed": "[NH]Cc1cscc1C1CC1 + hydrogen atom ([H])", "enthalpy_of_homolysis_kcal_per_mol": 100.1}
{"bond": "C-H", "radicals_formed": "NCc1cscc1C1[CH]C1 + hydrogen atom ([H])", "enthalpy_of_homolysis_kcal_per_mol": 108.6}
{"bond": "C-C", "radicals_formed": "NCc1[c]csc1 + [CH]1CC1", "enthalpy_of_homolysis_kcal_per_mol": 115.1}
{"bond": "C-H", "radicals_formed": "NCc1[c]scc1C1CC1 + hydrogen atom ([H])", "enthalpy_of_homolysis_kcal_per_mol": 117.3}
{"bond": "C-H", "radicals_formed": "NCc1cs[c]c1C1CC1 + hydrogen atom ([H])", "enthalpy_of_homolysis_kcal_per_mol": 117.4}

**NCc1cscc1C=O**

{"bond": "C-N", "radicals_formed": "amino radical ([NH2]) + [CH2]c1cscc1C=O", "enthalpy_of_homolysis_kcal_per_mol": 75.1}
{"bond": "C-H", "radicals_formed": "N[CH]c1cscc1C=O + hydrogen atom ([H])", "enthalpy_of_homolysis_kcal_per_mol": 80.6}
{"bond": "C-H", "radicals_formed": "NCc1cscc1[C]=O + hydrogen atom ([H])", "enthalpy_of_homolysis_kcal_per_mol": 90.9}
{"bond": "N-H", "radicals_formed": "[NH]Cc1cscc1C=O + hydrogen atom ([H])", "enthalpy_of_homolysis_kcal_per_mol": 99.9}
{"bond": "C-C", "radicals_formed": "[CH2]N + O=Cc1[c]csc1", "enthalpy_of_homolysis_kcal_per_mol": 100.7}
{"bond": "C-C", "radicals_formed": "NCc1[c]csc1 + formyl radical ([CH]=O)", "enthalpy_of_homolysis_kcal_per_mol": 102.9}
{"bond": "C-H", "radicals_formed": "NCc1[c]scc1C=O + hydrogen atom ([H])", "enthalpy_of_homolysis_kcal_per_mol": 117.9}
{"bond": "C-H", "radicals_formed": "NCc1cs[c]c1C=O + hydrogen atom ([H])", "enthalpy_of_homolysis_kcal_per_mol": 118.0}

**NCc1cscc1CN**

{"bond": "C-N", "radicals_formed": "amino radical ([NH2]) + [CH2]c1cscc1CN", "enthalpy_of_homolysis_kcal_per_mol": 74.9}
{"bond": "C-H", "radicals_formed": "N[CH]c1cscc1CN + hydrogen atom ([H])", "enthalpy_of_homolysis_kcal_per_mol": 81.3}
{"bond": "C-C", "radicals_formed": "[CH2]N + NCc1[c]csc1", "enthalpy_of_homolysis_kcal_per_mol": 99.5}
{"bond": "N-H", "radicals_formed": "[NH]Cc1cscc1CN + hydrogen atom ([H])", "enthalpy_of_homolysis_kcal_per_mol": 100.8}
{"bond": "C-H", "radicals_formed": "NCc1[c]scc1CN + hydrogen atom ([H])", "enthalpy_of_homolysis_kcal_per_mol": 117.3}

**NCc1cscc1CO**

{"bond": "C-N", "radicals_formed": "amino radical ([NH2]) + [CH2]c1cscc1CO", "enthalpy_of_homolysis_kcal_per_mol": 77.4}
{"bond": "C-H", "radicals_formed": "NCc1cscc1[CH]O + hydrogen atom ([H])", "enthalpy_of_homolysis_kcal_per_mol": 82.9}
{"bond": "C-O", "radicals_formed": "[CH2]c1cscc1CN + hydroxyl radical ([OH])", "enthalpy_of_homolysis_kcal_per_mol": 85.7}
{"bond": "C-H", "radicals_formed": "N[CH]c1cscc1CO + hydrogen atom ([H])", "enthalpy_of_homolysis_kcal_per_mol": 89.1}
{"bond": "N-H", "radicals_formed": "[NH]Cc1cscc1CO + hydrogen atom ([H])", "enthalpy_of_homolysis_kcal_per_mol": 102.5}
{"bond": "C-C", "radicals_formed": "[CH2]N + OCc1[c]csc1", "enthalpy_of_homolysis_kcal_per_mol": 102.8}
{"bond": "C-C", "radicals_formed": "NCc1[c]csc1 + [CH2]O", "enthalpy_of_homolysis_kcal_per_mol": 106.0}
{"bond": "O-H", "radicals_formed": "NCc1cscc1C[O] + hydrogen atom ([H])", "enthalpy_of_homolysis_kcal_per_mol": 109.2}
{"bond": "C-H", "radicals_formed": "NCc1[c]scc1CO + hydrogen atom ([H])", "enthalpy_of_homolysis_kcal_per_mol": 117.5}
{"bond": "C-H", "radicals_formed": "NCc1cs[c]c1CO + hydrogen atom ([H])", "enthalpy_of_homolysis_kcal_per_mol": 117.8}

**NCc1cscc1Cc1ccccc1**

{"bond": "C-N", "radicals_formed": "amino radical ([NH2]) + [CH2]c1cscc1Cc1ccccc1", "enthalpy_of_homolysis_kcal_per_mol": 74.4}
{"bond": "C-H", "radicals_formed": "N[CH]c1cscc1Cc1ccccc1 + hydrogen atom ([H])", "enthalpy_of_homolysis_kcal_per_mol": 83.6}
{"bond": "C-H", "radicals_formed": "NCc1cscc1[CH]c1ccccc1 + hydrogen atom ([H])", "enthalpy_of_homolysis_kcal_per_mol": 83.8}
{"bond": "C-C", "radicals_formed": "[CH2]c1cscc1CN + phenyl radical ([c]1ccccc1)", "enthalpy_of_homolysis_kcal_per_mol": 92.1}
{"bond": "C-C", "radicals_formed": "NCc1[c]csc1 + benzyl radical ([CH2]c1ccccc1)", "enthalpy_of_homolysis_kcal_per_mol": 94.8}
{"bond": "C-C", "radicals_formed": "[CH2]N + [c]1cscc1Cc1ccccc1", "enthalpy_of_homolysis_kcal_per_mol": 99.1}
{"bond": "N-H", "radicals_formed": "[NH]Cc1cscc1Cc1ccccc1 + hydrogen atom ([H])", "enthalpy_of_homolysis_kcal_per_mol": 100.3}
{"bond": "C-H", "radicals_formed": "NCc1cscc1Cc1c[c]ccc1 + hydrogen atom ([H])", "enthalpy_of_homolysis_kcal_per_mol": 112.3}
{"bond": "C-H", "radicals_formed": "NCc1cscc1Cc1[c]cccc1 + hydrogen atom ([H])", "enthalpy_of_homolysis_kcal_per_mol": 112.8}
{"bond": "C-H", "radicals_formed": "NCc1cscc1Cc1cc[c]cc1 + hydrogen atom ([H])", "enthalpy_of_homolysis_kcal_per_mol": 112.8}
{"bond": "C-H", "radicals_formed": "NCc1[c]scc1Cc1ccccc1 + hydrogen atom ([H])", "enthalpy_of_homolysis_kcal_per_mol": 117.4}
{"bond": "C-H", "radicals_formed": "NCc1cs[c]c1Cc1ccccc1 + hydrogen atom ([H])", "enthalpy_of_homolysis_kcal_per_mol": 117.5}

**NCc1cscc1F**

{"bond": "C-N", "radicals_formed": "amino radical ([NH2]) + [CH2]c1cscc1F", "enthalpy_of_homolysis_kcal_per_mol": 73.9}
{"bond": "C-H", "radicals_formed": "N[CH]c1cscc1F + hydrogen atom ([H])", "enthalpy_of_homolysis_kcal_per_mol": 81.1}
{"bond": "N-H", "radicals_formed": "[NH]Cc1cscc1F + hydrogen atom ([H])", "enthalpy_of_homolysis_kcal_per_mol": 100.1}
{"bond": "C-C", "radicals_formed": "[CH2]N + Fc1[c]csc1", "enthalpy_of_homolysis_kcal_per_mol": 100.4}
{"bond": "C-H", "radicals_formed": "NCc1[c]scc1F + hydrogen atom ([H])", "enthalpy_of_homolysis_kcal_per_mol": 117.8}
{"bond": "C-H", "radicals_formed": "NCc1cs[c]c1F + hydrogen atom ([H])", "enthalpy_of_homolysis_kcal_per_mol": 120.0}
{"bond": "C-F", "radicals_formed": "NCc1[c]csc1 + fluorine atom ([F])", "enthalpy_of_homolysis_kcal_per_mol": 125.8}

**NCc1cscc1O**

{"bond": "C-N", "radicals_formed": "amino radical ([NH2]) + [CH2]c1cscc1O", "enthalpy_of_homolysis_kcal_per_mol": 78.1}
{"bond": "O-H", "radicals_formed": "NCc1cscc1[O] + hydrogen atom ([H])", "enthalpy_of_homolysis_kcal_per_mol": 85.3}
{"bond": "C-H", "radicals_formed": "N[CH]c1cscc1O + hydrogen atom ([H])", "enthalpy_of_homolysis_kcal_per_mol": 85.5}
{"bond": "N-H", "radicals_formed": "[NH]Cc1cscc1O + hydrogen atom ([H])", "enthalpy_of_homolysis_kcal_per_mol": 101.9}
{"bond": "C-C", "radicals_formed": "[CH2]N + Oc1[c]csc1", "enthalpy_of_homolysis_kcal_per_mol": 103.9}
{"bond": "C-O", "radicals_formed": "NCc1[c]csc1 + hydroxyl radical ([OH])", "enthalpy_of_homolysis_kcal_per_mol": 116.0}
{"bond": "C-H", "radicals_formed": "NCc1[c]scc1O + hydrogen atom ([H])", "enthalpy_of_homolysis_kcal_per_mol": 117.3}
{"bond": "C-H", "radicals_formed": "NCc1cs[c]c1O + hydrogen atom ([H])", "enthalpy_of_homolysis_kcal_per_mol": 119.4}

**Nc1ccsc1**

{"bond": "N-H", "radicals_formed": "[NH]c1ccsc1 + hydrogen atom ([H])", "enthalpy_of_homolysis_kcal_per_mol": 88.1}
{"bond": "C-N", "radicals_formed": "amino radical ([NH2]) + [c]1ccsc1", "enthalpy_of_homolysis_kcal_per_mol": 104.1}
{"bond": "C-H", "radicals_formed": "Nc1[c]csc1 + hydrogen atom ([H])", "enthalpy_of_homolysis_kcal_per_mol": 115.5}
{"bond": "C-H", "radicals_formed": "Nc1c[c]sc1 + hydrogen atom ([H])", "enthalpy_of_homolysis_kcal_per_mol": 117.6}
{"bond": "C-H", "radicals_formed": "Nc1[c]scc1 + hydrogen atom ([H])", "enthalpy_of_homolysis_kcal_per_mol": 118.6}